## Reaction thermochemistry, calculated (gas phase, 298.15 K, ±0.04 eV)

| reaction | ΔH (eV) | Gibbs energy of reaction (eV) |
| --- | --- | --- |
| FC(F)(F)Oc1cccs1 + ClCl → FC(F)(F)Oc1sccc1Cl + Cl | -1.177 | -1.157 |
| FC(F)(F)Oc1cccs1 + O[N+](=O)[O-] → O=[N+]([O-])c1csc(OC(F)(F)F)c1 + O | -1.202 | -1.145 |
| FC(F)(F)Oc1cccs1 + ClCl → FC(F)(F)Oc1cc(Cl)cs1 + Cl | -1.172 | -1.155 |
| FC(F)(F)Oc1cccs1 + O[N+](=O)[O-] → O=[N+]([O-])c1ccc(OC(F)(F)F)s1 + O | -1.121 | -1.059 |
| CC(C)(C)c1c[nH]c2cc(F)ccc12 + C → CC(C)C + Cc1c[nH]c2cc(F)ccc12 | 0.169 | 0.060 |
| CC(C)(C)c1c[nH]c2cc(F)ccc12 + O[N+](=O)[O-] → CC(C)(C)c1c[nH]c2c([N+](=O)[O-])c(F)ccc12 + O | -1.173 | -1.097 |
| CC(C)(C)c1c[nH]c2cc(F)ccc12 + ClCl → CC(C)(C)c1c(Cl)[nH]c2cc(F)ccc12 + Cl | -1.081 | -1.056 |
| CC(C)(C)c1c[nH]c2cc(F)ccc12 + ClCl → CC(C)(C)c1c[nH]c2c(Cl)c(F)ccc12 + Cl | -1.210 | -1.189 |
| CC(C)(C)c1c[nH]c2cc(F)ccc12 + ClCl → CC(C)(CCl)c1c[nH]c2cc(F)ccc12 + Cl | -1.251 | -1.225 |
| CC(C)(C)c1c[nH]c2cc(F)ccc12 + O[N+](=O)[O-] → CC(C)(C)c1c([N+](=O)[O-])[nH]c2cc(F)ccc12 + O | -1.054 | -0.957 |